Computed interaction energies (isolated molecules, molecules kept rigid in the shapes that they have in contact, zero with the same shapes far apart, ±0.004 eV):

**C[C@@H](Br)CCBr and ethylene oxide (C1CO1), Br···H**

distance (Å)	energy (eV)
2.65	-0.132
2.85	-0.217
3.05	-0.236
3.25	-0.225
3.45	-0.202
3.75	-0.163
4.05	-0.128
4.55	-0.086
5.05	-0.059
6.05	-0.030
7.05	-0.017
9.05	-0.007

**CC(=O)/N=C/S and acetylene (C#C), C···C**

distance (Å)	energy (eV)
3.01	-0.107
3.21	-0.158
3.41	-0.170
3.61	-0.163
3.81	-0.145
4.11	-0.115
4.41	-0.088
4.91	-0.056
5.41	-0.035
6.41	-0.015
7.41	-0.007
9.41	-0.002